Computed enthalpies of homolysis (gas phase, 298.15 K, ±3 kJ/mol)

CC(=O)NCC(=O)C(=O)CCc1ccccc1:

| bond | radicals formed | enthalpy of homolysis (kJ/mol) |
| --- | --- | --- |
| C-C | [CH2]C(=O)C(=O)CNC(C)=O + [CH2]c1ccccc1 | 301.0 |
| C-C | CC(=O)NC[C]=O + O=[C]CCc1ccccc1 | 318.6 |
| C-C | [CH2]NC(C)=O + O=[C]C(=O)CCc1ccccc1 | 329.8 |
| C-H | CC(=O)N[CH]C(=O)C(=O)CCc1ccccc1 + [H] | 331.0 |
| C-C | CC(=O)NCC(=O)[C]=O + [CH2]Cc1ccccc1 | 364.2 |
| C-C | [CH3] + O=[C]NCC(=O)C(=O)CCc1ccccc1 | 374.1 |
| C-H | CC(=O)NCC(=O)C(=O)C[CH]c1ccccc1 + [H] | 375.4 |
| C-N | CC([NH])=O + [CH2]C(=O)C(=O)CCc1ccccc1 | 376.0 |
| C-H | CC(=O)NCC(=O)C(=O)[CH]Cc1ccccc1 + [H] | 387.1 |
| C-N | C[C]=O + [NH]CC(=O)C(=O)CCc1ccccc1 | 409.5 |
| C-H | [CH2]C(=O)NCC(=O)C(=O)CCc1ccccc1 + [H] | 412.0 |
| C-C | [CH2]CC(=O)C(=O)CNC(C)=O + [c]1ccccc1 | 434.8 |
| N-H | CC(=O)[N]CC(=O)C(=O)CCc1ccccc1 + [H] | 455.6 |
| C-H | CC(=O)NCC(=O)C(=O)CCc1c[c]ccc1 + [H] | 471.1 |
| C-H | CC(=O)NCC(=O)C(=O)CCc1cc[c]cc1 + [H] | 471.4 |
| C-H | CC(=O)NCC(=O)C(=O)CCc1[c]cccc1 + [H] | 471.7 |

CC(=O)NCC(=O)C(=O)CS(C)(=O)=O:

| bond | radicals formed | enthalpy of homolysis (kJ/mol) |
| --- | --- | --- |
| C-S | [CH2]C(=O)C(=O)CNC(C)=O + C[S](=O)=O | 263.5 |
| C-S | CC(=O)NCC(=O)C(=O)C[S](=O)=O + [CH3] | 305.9 |
| C-C | CC(=O)NC[C]=O + CS(=O)(=O)C[C]=O | 324.6 |
| C-H | CC(=O)N[CH]C(=O)C(=O)CS(C)(=O)=O + [H] | 326.9 |
| C-C | [CH2]NC(C)=O + CS(=O)(=O)CC(=O)[C]=O | 327.7 |
| C-C | CC(=O)NCC(=O)[C]=O + [CH2]S(C)(=O)=O | 360.6 |
| C-N | CC([NH])=O + [CH2]C(=O)C(=O)CS(C)(=O)=O | 374.3 |
| C-C | [CH3] + CS(=O)(=O)CC(=O)C(=O)CN[C]=O | 377.2 |
| C-N | C[C]=O + CS(=O)(=O)CC(=O)C(=O)C[NH] | 408.6 |
| C-H | CC(=O)NCC(=O)C(=O)[CH]S(C)(=O)=O + [H] | 408.6 |
| C-H | [CH2]C(=O)NCC(=O)C(=O)CS(C)(=O)=O + [H] | 415.4 |
| C-H | [CH2]S(=O)(=O)CC(=O)C(=O)CNC(C)=O + [H] | 438.0 |
| N-H | CC(=O)[N]CC(=O)C(=O)CS(C)(=O)=O + [H] | 457.7 |